**Reaction enthalpies from bond strengths (computed, gas phase, 298.15 K, bond dissociation enthalpies in kcal/mol, ±0.5 kcal/mol)**

CC(=O)CCC(=O)Cc1ccc(F)cc1 + chlorine (ClCl) → hydrogen chloride (Cl) + CC(=O)CCC(=O)Cc1ccc(F)c(Cl)c1; broken H-C in CC(=O)CCC(=O)Cc1ccc(F)cc1 115.1, Cl-Cl in chlorine (ClCl) 57.8; formed H-Cl in hydrogen chloride (Cl) 103.0, C-Cl in CC(=O)CCC(=O)Cc1ccc(F)c(Cl)c1 96.7; ΔH 172.9 - 199.7 = -26.8 kcal/mol

CC(=O)CCC(C)=O + chloromethane (CCl) → CCCC(C)=O + acetyl chloride (CC(=O)Cl); broken C-C in CC(=O)CCC(C)=O 85.7, C-Cl in chloromethane (CCl) 83.6; formed C-C in CCCC(C)=O 89.5, C-Cl in acetyl chloride (CC(=O)Cl) 84.2; ΔH 169.3 - 173.7 = -4.4 kcal/mol

CC(=O)C[N+](=O)[O-] + water (O) → methanol (CO) + O=CC[N+](=O)[O-]; broken C-C in CC(=O)C[N+](=O)[O-] 86.9, O-H in water (O) 118.6; formed C-O in methanol (CO) 91.8, C-H in O=CC[N+](=O)[O-] 90.5; ΔH 205.5 - 182.3 = 23.2 kcal/mol

CC(=O)NCC(=O)CC(=O)O + chloromethane (CCl) → CC(=O)CC(=O)O + CC(=O)NCCl; broken C-C in CC(=O)NCC(=O)CC(=O)O 79.3, C-Cl in chloromethane (CCl) 83.6; formed C-C in CC(=O)CC(=O)O 86.0, C-Cl in CC(=O)NCCl 77.1; ΔH 162.9 - 163.1 = -0.2 kcal/mol

CC(=O)NCC(=O)CF + hydrogen chloride (Cl) → O=C(CF)CNC(=O)CCl + hydrogen ([H][H]); broken C-H in CC(=O)NCC(=O)CF 98.5, Cl-H in hydrogen chloride (Cl) 103.0; formed C-Cl in O=C(CF)CNC(=O)CCl 79.7, H-H in hydrogen ([H][H]) 104.1; ΔH 201.5 - 183.8 = 17.7 kcal/mol

CC(=O)NCC(=O)CS + water (O) → CC(=O)NCC(=O)O + methanethiol (CS); broken C-C in CC(=O)NCC(=O)CS 79.2, O-H in water (O) 118.6; formed C-O in CC(=O)NCC(=O)O 110.7, C-H in methanethiol (CS) 94.8; ΔH 197.8 - 205.5 = -7.7 kcal/mol

CC(=O)NCC(=O)C[N+](=O)[O-] + hydrogen fluoride (F) → CC(=O)NF + CC(=O)C[N+](=O)[O-]; broken N-C in CC(=O)NCC(=O)C[N+](=O)[O-] 90.8, F-H in hydrogen fluoride (F) 136.3; formed N-F in CC(=O)NF 71.9, C-H in CC(=O)C[N+](=O)[O-] 96.2; ΔH 227.1 - 168.1 = 59.0 kcal/mol